Conformers (calculated, gas phase, atoms numbered as in the SMILES, hydrogens last, machine-learned potential, ±0.004 eV)

CC(=O)[C@@H]1[C@@H](C(=O)O)CCN(C)[C@@H]1C:

| conformer | shape | relative energy (eV) |
| --- | --- | --- |
| 1 | C1-C2-C4-C5 -156°; C4-C5-C6-O7 17°; C5-C6-O8-H20 -179°; C2 on C4 equatorial; C6 on C5 equatorial; C12 on N11 equatorial; C14 on C13 axial | 0.000 |
| 2 | C1-C2-C4-C5 -162°; C4-C5-C6-O7 20°; C5-C6-O8-H20 -178°; C2 on C4 equatorial; C6 on C5 equatorial; C12 on N11 axial; C14 on C13 axial | 0.047 |
| 3 | C1-C2-C4-C5 -164°; C4-C5-C6-O7 -159°; C5-C6-O8-H20 178°; C2 on C4 equatorial; C6 on C5 equatorial; C12 on N11 equatorial; C14 on C13 axial | 0.064 |
| 4 | C1-C2-C4-C5 -171°; C4-C5-C6-O7 100°; C5-C6-O8-H20 12°; C2 on C4 equatorial; C6 on C5 equatorial; C12 on N11 equatorial; C14 on C13 axial; hydrogen bond O8-H···O3 1.83 Å | 0.119 |
| 5 | C1-C2-C4-C5 16°; C4-C5-C6-O7 16°; C5-C6-O8-H20 -177°; C2 on C4 equatorial; C6 on C5 equatorial; C12 on N11 equatorial; C14 on C13 axial | 0.132 |

CC(=O)[C@@H]1[C@H](C(=O)O)CCN(C)[C@H]1C:

| conformer | shape | relative energy (eV) |
| --- | --- | --- |
| 1 | C1-C2-C4-C5 170°; C4-C5-C6-O7 39°; C5-C6-O8-H20 -179°; C2 on C4 axial; C6 on C5 equatorial; C12 on N11 equatorial; C14 on C13 axial | 0.000 |
| 2 | C1-C2-C4-C5 167°; C4-C5-C6-O7 -145°; C5-C6-O8-H20 179°; C2 on C4 axial; C6 on C5 equatorial; C12 on N11 equatorial; C14 on C13 axial | 0.002 |
| 3 | C1-C2-C4-C5 119°; C4-C5-C6-O7 3°; C5-C6-O8-H20 -178°; C2 on C4 equatorial; C6 on C5 axial; C12 on N11 equatorial; C14 on C13 equatorial | 0.096 |
| 4 | C1-C2-C4-C5 -48°; C4-C5-C6-O7 106°; C5-C6-O8-H20 6°; hydrogen bond O8-H···N11 1.70 Å | 0.099 |
| 5 | C1-C2-C4-C5 -75°; C4-C5-C6-O7 104°; C5-C6-O8-H20 177°; C2 on C4 equatorial; C6 on C5 axial; C12 on N11 equatorial; C14 on C13 equatorial | 0.126 |

CC(=O)[C@@H]1[C@@H]([C@H](C)CF)OCC[C@@]1(Sc1ccon1)C(N)=O:

| conformer | shape | relative energy (eV) |
| --- | --- | --- |
| 1 | C1-C2-C4-C5 -126°; C4-C5-C6-C7 -62°; C5-C6-C8-F9 179°; C12-C13-S14-C15 166°; C13-S14-C15-C16 -99° | 0.000 |
| 2 | C1-C2-C4-C5 62°; C4-C5-C6-C7 -66°; C5-C6-C8-F9 -82°; C12-C13-S14-C15 165°; C13-S14-C15-C16 75°; C2 on C4 axial; C6 on C5 axial; S14 on C13 equatorial; C20 on C13 axial | 0.006 |
| 3 | C1-C2-C4-C5 57°; C4-C5-C6-C7 -49°; C5-C6-C8-F9 65°; C12-C13-S14-C15 -180°; C13-S14-C15-C16 151°; C2 on C4 axial; C6 on C5 axial; S14 on C13 equatorial; C20 on C13 axial | 0.054 |
| 4 | C1-C2-C4-C5 -134°; C4-C5-C6-C7 -174°; C5-C6-C8-F9 -172°; C12-C13-S14-C15 171°; C13-S14-C15-C16 159° | 0.072 |
| 5 | C1-C2-C4-C5 58°; C4-C5-C6-C7 -50°; C5-C6-C8-F9 -176°; C12-C13-S14-C15 -180°; C13-S14-C15-C16 153°; C2 on C4 axial; C6 on C5 axial; S14 on C13 equatorial; C20 on C13 axial | 0.086 |

CC(=O)[C@@H]1[C@@H]([C@H](C)CF)OCC[C@]1(Sc1ccon1)C(N)=O:

| conformer | shape | relative energy (eV) |
| --- | --- | --- |
| 1 | C1-C2-C4-C5 -111°; C4-C5-C6-C7 -163°; C5-C6-C8-F9 -169°; C12-C13-S14-C15 -45°; C13-S14-C15-C16 166°; hydrogen bond N21-H···N19 2.05 Å | 0.000 |
| 2 | C1-C2-C4-C5 -97°; C4-C5-C6-C7 -65°; C5-C6-C8-F9 179°; C12-C13-S14-C15 -45°; C13-S14-C15-C16 165°; hydrogen bond N21-H···N19 2.01 Å | 0.032 |
| 3 | C1-C2-C4-C5 -113°; C4-C5-C6-C7 -167°; C5-C6-C8-F9 -67°; C12-C13-S14-C15 45°; C13-S14-C15-C16 78°; C2 on C4 equatorial; C6 on C5 equatorial; S14 on C13 equatorial; C20 on C13 axial | 0.033 |
| 4 | C1-C2-C4-C5 21°; C4-C5-C6-C7 -44°; C5-C6-C8-F9 69°; C12-C13-S14-C15 -37°; C13-S14-C15-C16 149°; C2 on C4 equatorial; C6 on C5 equatorial; S14 on C13 equatorial; C20 on C13 axial; hydrogen bond N21-H···N19 1.94 Å | 0.083 |
| 5 | C1-C2-C4-C5 36°; C4-C5-C6-C7 -161°; C5-C6-C8-F9 -170°; C12-C13-S14-C15 -63°; C13-S14-C15-C16 -119°; C2 on C4 equatorial; C6 on C5 equatorial; S14 on C13 equatorial; C20 on C13 axial | 0.100 |

CC(=O)[C@@H]1[C@H](C(F)(F)F)[C@@H](Br)C[C@@](C#N)([Si](C)(C)C)[C@@H]1NN:

| conformer | shape | relative energy (eV) |
| --- | --- | --- |
| 1 | C1-C2-C4-C5 11°; C4-C5-C6-F7 139°; C12-C13-Si16-C17 77°; C13-C20-N21-N22 174°; C20-N21-N22-H42 92°; C2 on C4 axial; C6 on C5 equatorial; Br11 on C10 equatorial; C14 on C13 axial; Si16 on C13 equatorial; N21 on C20 equatorial; hydrogen bond N22-H···O3 2.27 Å | 0.000 |
| 2 | C1-C2-C4-C5 -132°; C4-C5-C6-F7 31°; C12-C13-Si16-C17 -167°; C13-C20-N21-N22 157°; C20-N21-N22-H42 157°; C2 on C4 axial; C6 on C5 equatorial; Br11 on C10 equatorial; C14 on C13 axial; Si16 on C13 equatorial; N21 on C20 equatorial | 0.157 |
| 3 | C1-C2-C4-C5 -147°; C4-C5-C6-F7 24°; C12-C13-Si16-C17 -45°; C13-C20-N21-N22 157°; C20-N21-N22-H42 88°; C2 on C4 axial; C6 on C5 equatorial; Br11 on C10 equatorial; C14 on C13 axial; Si16 on C13 equatorial; N21 on C20 equatorial | 0.189 |
| 4 | C1-C2-C4-C5 -117°; C4-C5-C6-F7 -81°; C12-C13-Si16-C17 -161°; C13-C20-N21-N22 -84°; C20-N21-N22-H42 -174°; C2 on C4 axial; C6 on C5 equatorial; Br11 on C10 equatorial; C14 on C13 axial; Si16 on C13 equatorial; N21 on C20 equatorial | 0.261 |
| 5 | C1-C2-C4-C5 56°; C4-C5-C6-F7 37°; C12-C13-Si16-C17 73°; C13-C20-N21-N22 162°; C20-N21-N22-H42 84°; C2 on C4 axial; C6 on C5 equatorial; Br11 on C10 equatorial; C14 on C13 axial; Si16 on C13 equatorial; N21 on C20 equatorial; hydrogen bond N22-H···O3 2.23 Å | 0.292 |

CC(=O)[C@@H]1[C@@H](C(N)=O)C[C@@H](O)C[C@@H]1C(C)(C)C:

| conformer | shape | relative energy (eV) |
| --- | --- | --- |
| 1 | C1-C2-C4-C5 63°; C4-C5-C6-N7 -84°; C5-C6-N7-H23 7°; C9-C10-O11-H28 28°; C12-C13-C14-C15 65°; C2 on C4 axial; C6 on C5 axial; O11 on C10 axial; C14 on C13 equatorial; hydrogen bond O11-H···O8 1.79 Å | 0.000 |
| 2 | C1-C2-C4-C5 -153°; C4-C5-C6-N7 -137°; C5-C6-N7-H23 25°; C9-C10-O11-H28 60°; C12-C13-C14-C15 -86°; C2 on C4 equatorial; C6 on C5 equatorial; O11 on C10 equatorial; C14 on C13 axial | 0.006 |
| 3 | C1-C2-C4-C5 40°; C4-C5-C6-N7 121°; C5-C6-N7-H23 -175°; C9-C10-O11-H28 174°; C12-C13-C14-C15 -50°; C2 on C4 axial; C6 on C5 axial; O11 on C10 axial; C14 on C13 equatorial; hydrogen bond N7-H···O11 1.91 Å | 0.127 |
| 4 | C1-C2-C4-C5 -147°; C4-C5-C6-N7 -128°; C5-C6-N7-H23 170°; C9-C10-O11-H28 -55°; C12-C13-C14-C15 -73° | 0.132 |
| 5 | C1-C2-C4-C5 -89°; C4-C5-C6-N7 157°; C5-C6-N7-H23 -9°; C9-C10-O11-H28 -179°; C12-C13-C14-C15 48° | 0.136 |